Distorted molecules, computed positions (Å), displacements from the relaxed shape (Å), forces (eV/Å, ±0.009) and work on the way back, half of force times distance (eV). Atoms in the order of the SMILES, hydrogens last

# FC(F)c1cccnc1Cc1ccccc1

{"atoms": ["F", "C", "F", "C", "C", "C", "C", "N", "C", "C", "C", "C", "C", "C", "C", "C", "H", "H", "H", "H", "H", "H", "H", "H", "H", "H", "H"],
 "positions": [[3.009, -0.1, 0.805], [2.205, -0.076, -0.347], [3.095, -0.208, -1.41], [1.334, -1.27, -0.305], [1.517, -2.377, -1.196], [0.606, -3.44, -1.132], [-0.394, -3.338, -0.177], [-0.64, -2.379, 0.629], [0.255, -1.335, 0.561], [-0.054, -0.193, 1.526], [-0.674, 1.002, 0.826], [-1.749, 0.834, -0.05], [-2.299, 1.942, -0.687], [-1.807, 3.197, -0.441], [-0.738, 3.389, 0.409], [-0.15, 2.308, 1.055], [1.735, 0.862, -0.401], [2.329, -2.362, -1.875], [0.764, -4.319, -1.8], [-1.091, -4.229, -0.182], [0.835, 0.111, 2.058], [-0.749, -0.584, 2.244], [-2.132, -0.146, -0.266], [-3.169, 1.78, -1.326], [-2.274, 4.071, -0.948], [-0.343, 4.386, 0.591], [0.639, 2.381, 1.768]],
 "displacements": [[0.0, -0.014, 0.031], [-0.023, 0.029, 0.0], [0.022, -0.033, -0.005], [0.023, 0.021, 0.015], [0.005, -0.015, -0.019], [-0.033, -0.001, -0.012], [0.011, 0.051, 0.033], [-0.027, -0.015, 0.008], [0.024, -0.005, -0.015], [0.007, 0.001, 0.004], [-0.003, -0.001, -0.001], [-0.007, -0.006, 0.002], [0.013, 0.002, -0.005], [0.009, -0.022, 0.003], [0.011, -0.001, -0.02], [0.031, 0.021, -0.005], [0.032, 0.015, -0.005], [-0.006, -0.015, 0.001], [0.002, -0.024, -0.032], [0.023, -0.025, -0.044], [-0.014, -0.001, 0.02], [0.005, -0.005, -0.025], [-0.002, 0.007, -0.027], [-0.026, -0.02, 0.033], [-0.015, -0.002, -0.012], [0.013, 0.007, -0.028], [-0.013, -0.042, 0.029]],
 "forces": [[-0.615, 0.382, -0.864], [2.674, -1.885, 0.248], [-0.802, 0.446, 0.819], [-0.861, -1.685, -1.094], [-1.042, 0.47, 1.159], [1.949, 0.678, -0.695], [-1.481, -4.277, -1.957], [1.109, 2.655, 1.027], [-0.993, 0.464, 1.095], [-0.016, -0.15, -0.818], [0.466, 0.648, 0.1], [0.477, 0.408, 0.054], [-0.741, -0.966, -0.044], [-0.607, 1.581, -0.879], [0.79, 0.306, 0.62], [-1.327, -1.475, -0.606], [-0.573, 1.171, -0.097], [0.537, -0.04, -0.541], [-0.487, 0.806, 0.813], [0.533, 1.137, 0.379], [0.295, 0.096, 0.099], [-0.357, -0.221, 0.399], [-0.093, -0.289, 0.087], [0.339, 0.223, 0.06], [0.454, -0.735, 0.481], [-0.153, -0.139, -0.087], [0.526, 0.39, 0.242]],
 "work": [[0.016], [0.058], [0.018], [0.036], [0.017], [0.028], [0.149], [0.031], [0.021], [0.002], [0.001], [0.003], [0.006], [0.021], [0.002], [0.035], [0.0], [0.002], [0.023], [0.016], [0.001], [0.005], [0.002], [0.006], [0.006], [0.0], [0.008]]}

Sum of the work: 0.514 eV. Energy above the relaxed shape: 0.516 eV

# [N-]=[N+]=N/C=C\CN

{"atoms": ["N", "N", "N", "C", "C", "C", "N", "H", "H", "H", "H", "H", "H"],
 "positions": [[-1.412, -0.576, 3.797], [-1.138, -0.482, 2.8], [-0.773, -0.483, 1.537], [0.508, -0.241, 1.041], [0.79, -0.27, -0.158], [0.013, -0.26, -1.282], [0.049, 1.113, -2.001], [1.255, -0.166, 1.94], [2.106, -0.024, -0.25], [-0.952, -0.287, -0.841], [0.176, -1.134, -1.89], [-0.129, 1.843, -1.567], [-0.328, 0.951, -2.877]],
 "displacements": [[-0.02, 0.028, -0.022], [-0.076, 0.041, 0.063], [0.069, -0.029, 0.014], [-0.007, 0.011, -0.125], [-0.096, -0.128, -0.048], [0.046, -0.062, 0.004], [-0.108, 0.113, 0.106], [0.026, 0.026, -0.036], [0.171, -0.048, 0.065], [0.107, 0.057, 0.1], [-0.055, -0.073, 0.012], [0.046, 0.029, 0.04], [0.062, 0.019, 0.077]],
 "forces": [[-4.475, -1.164, 13.768], [7.252, 1.379, -17.37], [-4.029, -0.362, 2.219], [-0.044, -0.2, 10.907], [9.884, 1.546, -3.345], [-2.856, 2.745, -2.448], [4.047, -11.09, -3.811], [-0.907, 0.026, -2.166], [-3.988, -0.869, -0.197], [-1.522, -0.783, -0.198], [0.063, 0.288, -0.896], [-2.491, 7.938, 5.192], [-0.933, 0.546, -1.655]],
 "work": [[0.123], [0.794], [0.118], [0.683], [0.493], [0.156], [1.047], [-0.028], [0.327], [0.114], [0.018], [-0.162], [0.087]]}

Sum of the work: 3.770 eV. Energy above the relaxed shape: 3.816 eV

# CC#C[C@@H](O)/C=C/C(=O)Cc1ccccc1

{"atoms": ["C", "C", "C", "C", "O", "C", "C", "C", "O", "C", "C", "C", "C", "C", "C", "C", "H", "H", "H", "H", "H", "H", "H", "H", "H", "H", "H", "H", "H", "H"],
 "positions": [[-3.025, -1.189, 4.386], [-2.476, -1.436, 3.057], [-2.018, -1.649, 1.961], [-1.499, -1.887, 0.613], [-2.44, -2.575, -0.207], [-1.047, -0.63, -0.084], [-1.054, 0.595, 0.448], [-0.604, 1.814, -0.26], [-0.621, 2.885, 0.318], [-0.093, 1.715, -1.685], [1.318, 1.175, -1.721], [1.8, 0.171, -2.389], [2.948, -0.417, -2.537], [3.936, 0.189, -1.772], [3.617, 1.289, -0.981], [2.318, 1.779, -0.956], [-3.816, -1.902, 4.61], [-2.25, -1.291, 5.143], [-3.439, -0.186, 4.452], [-0.645, -2.564, 0.675], [-3.264, -2.083, -0.167], [-0.702, -0.799, -1.097], [-1.387, 0.754, 1.465], [-0.746, 1.079, -2.283], [-0.125, 2.723, -2.094], [0.88, -0.399, -3.11], [3.186, -1.271, -3.155], [4.947, -0.192, -1.789], [4.382, 1.765, -0.384], [2.071, 2.634, -0.338]],
 "displacements": [[0.0, 0.0, 0.0], [0.0, 0.0, 0.0], [0.0, 0.0, 0.0], [0.0, 0.0, 0.0], [0.0, 0.0, 0.0], [0.0, 0.0, 0.0], [0.0, 0.0, 0.0], [0.0, 0.0, 0.0], [0.0, 0.0, 0.0], [0.0, 0.0, 0.0], [0.0, 0.0, 0.0], [0.153, 0.096, 0.121], [0.0, 0.0, 0.0], [0.0, 0.0, 0.0], [0.0, 0.0, 0.0], [0.0, 0.0, 0.0], [0.0, 0.0, 0.0], [0.0, 0.0, 0.0], [0.0, 0.0, 0.0], [0.0, 0.0, 0.0], [0.0, 0.0, 0.0], [0.0, 0.0, 0.0], [0.0, 0.0, 0.0], [0.0, 0.0, 0.0], [0.0, 0.0, 0.0], [0.0, 0.0, 0.0], [0.0, 0.0, 0.0], [0.0, 0.0, 0.0], [0.0, 0.0, 0.0], [0.0, 0.0, 0.0]],
 "forces": [[0.002, -0.036, -0.004], [0.007, -0.008, -0.033], [-0.016, 0.014, 0.041], [0.013, 0.005, 0.006], [0.008, -0.012, -0.002], [0.017, 0.03, -0.005], [0.013, -0.018, -0.024], [0.019, -0.003, 0.116], [-0.003, -0.035, -0.061], [0.113, -0.306, -0.245], [0.136, 3.818, 3.102], [-8.375, -5.069, -6.426], [4.828, -0.727, 0.778], [0.983, -0.166, 0.146], [0.077, 0.006, 0.028], [-0.019, 0.804, 0.638], [0.009, 0.009, -0.003], [0.0, 0.002, 0.002], [-0.006, 0.023, 0.004], [-0.003, -0.006, -0.001], [-0.013, 0.005, -0.005], [0.005, -0.005, -0.023], [-0.008, 0.01, 0.005], [0.008, -0.03, -0.028], [0.057, -0.016, -0.006], [2.359, 1.473, 1.877], [-0.399, 0.136, -0.006], [0.101, 0.056, 0.071], [-0.016, -0.007, -0.011], [0.105, 0.053, 0.065]],
 "work": [[0.0], [0.0], [0.0], [0.0], [0.0], [0.0], [0.0], [0.0], [0.0], [0.0], [0.0], [1.273], [0.0], [0.0], [0.0], [0.0], [0.0], [0.0], [0.0], [0.0], [0.0], [0.0], [0.0], [0.0], [0.0], [0.0], [0.0], [0.0], [0.0], [0.0]]}

Sum of the work: 1.273 eV. Energy above the relaxed shape: 1.403 eV